**Electron affinities of radicals (computed, gas phase, 298.15 K, machine-learned potential, ±2 kJ/mol)**

radical: anion, electron affinity (kJ/mol)
CCCC(=O)O[CH]C(C)=O: CCCC(=O)O[CH-]C(C)=O, 180.7
CC[CH]C(=O)OCC(C)=O: CC[CH-]C(=O)OCC(C)=O, 195.2
[CH2]C(=O)COC(=O)CCC: [CH2-]C(=O)COC(=O)CCC, 212.5